**Vibrations of O=S(=O)(N[C@@H]1CCCCCN1)c1ccncn1, C10H16N4O2S, calculated (gas phase, harmonic)**

Frequencies (harmonic, cm-1): 24, 25, 38, 77, 106, 132, 170, 192, 234, 246, 259, 296, 307, 326, 337, 358, 366, 399, 439, 509, 522, 564, 579, 608, 625, 678, 738, 757, 768, 786, 845, 858, 864, 895, 908, 940, 984, 984, 997, 1006, 1022, 1025, 1055, 1069, 1088, 1124, 1145, 1158, 1179, 1195, 1205, 1228, 1237, 1250, 1264, 1299, 1317, 1320, 1333, 1368, 1383, 1392, 1397, 1403, 1407, 1417, 1428, 1437, 1480, 1486, 1487, 1491, 1497, 1509, 1526, 1600, 1608, 2983, 3011, 3013, 3030, 3041, 3066, 3080, 3082, 3088, 3091, 3114, 3184, 3198, 3234, 3572, 3609
Zero-point energy: 718 kJ/mol
Entropy at 298.15 K (vibrations below 60 cm^-1 counted as 60): 524.7 J/(mol K)
Rotational constants (GHz): 0.928, 0.243, 0.209